## Reaction enthalpies from bond strengths (calculated, isolated molecules, 298.15 K, bond dissociation enthalpies in kcal/mol, from a machine-learned potential, ±0.6 kcal/mol)

CN(C)c1ccnc(-c2ccccc2)c1 + F (hydrogen fluoride) → Fc1ccccc1 (fluorobenzene) + CN(C)c1ccncc1
Broken: C-C in CN(C)c1ccnc(-c2ccccc2)c1 114.0, F-H in F (hydrogen fluoride) 136.3
Formed: C-F in Fc1ccccc1 (fluorobenzene) 126.6, C-H in CN(C)c1ccncc1 107.1
ΔH = 250.3 - 233.7 = 16.6 kcal/mol

N#CCNC(=O)OCC(=O)O + CCl (chloromethane) → CCOC(=O)NCC#N + O=C(O)Cl
Broken: C-C in N#CCNC(=O)OCC(=O)O 90.2, C-Cl in CCl (chloromethane) 83.6
Formed: C-C in CCOC(=O)NCC#N 90.9, C-Cl in O=C(O)Cl 84.1
ΔH = 173.8 - 175.0 = -1.2 kcal/mol

CS(=O)CC=NO + O (water) → OO (hydrogen peroxide) + CS(=O)CC=N
Broken: O-N in CS(=O)CC=NO 62.2, O-H in O (water) 118.6
Formed: O-O in OO (hydrogen peroxide) 50.1, N-H in CS(=O)CC=N 90.2
ΔH = 180.8 - 140.3 = 40.5 kcal/mol